## Conformers, calculated (isolated molecules, atoms numbered as in the SMILES, hydrogens last, from a machine-learned potential, ±0.4 kJ/mol)

### C=CS(=O)(=O)CCF

conformer	shape	energy above the lowest (kJ/mol)
1	C1-C2-S3-O4 1°; C2-S3-C6-C7 72°; S3-C6-C7-F8 -70°	0.00
2	C1-C2-S3-O4 1°; C2-S3-C6-C7 73°; S3-C6-C7-F8 -176°	5.23
3	C1-C2-S3-O4 -135°; C2-S3-C6-C7 176°; S3-C6-C7-F8 180°	6.14
4	C1-C2-S3-O4 136°; C2-S3-C6-C7 -68°; S3-C6-C7-F8 -179°	7.52
5	C1-C2-S3-O4 -134°; C2-S3-C6-C7 -69°; S3-C6-C7-F8 -79°	12.86

### C=CS(=O)(=O)CCNC(C)=O

conformer	shape	energy above the lowest (kJ/mol)
1	C1-C2-S3-O4 -132°; C2-S3-C6-C7 170°; S3-C6-C7-N8 -75°; C6-C7-N8-C9 -77°; C7-N8-C9-C10 171°	0.00
2	C1-C2-S3-O4 132°; C2-S3-C6-C7 74°; S3-C6-C7-N8 72°; C6-C7-N8-C9 97°; C7-N8-C9-C10 -175°; hydrogen bond N8-H···O5 2.21 Å	0.08
3	C1-C2-S3-O4 -1°; C2-S3-C6-C7 -74°; S3-C6-C7-N8 -73°; C6-C7-N8-C9 -82°; C7-N8-C9-C10 170°; hydrogen bond N8-H···O4 2.27 Å	0.24
4	C1-C2-S3-O4 -3°; C2-S3-C6-C7 -180°; S3-C6-C7-N8 73°; C6-C7-N8-C9 76°; C7-N8-C9-C10 -175°	0.76
5	C1-C2-S3-O4 -132°; C2-S3-C6-C7 -175°; S3-C6-C7-N8 75°; C6-C7-N8-C9 79°; C7-N8-C9-C10 -175°	0.79

### C=CS(=O)(=O)CCS

conformer	shape	energy above the lowest (kJ/mol)
1	C1-C2-S3-O4 -134°; C2-S3-C6-C7 -69°; S3-C6-C7-S8 178°; C6-C7-S8-H16 67°	0.00
2	C1-C2-S3-O4 -2°; C2-S3-C6-C7 175°; S3-C6-C7-S8 -178°; C6-C7-S8-H16 -69°	0.56
3	C1-C2-S3-O4 133°; C2-S3-C6-C7 69°; S3-C6-C7-S8 82°; C6-C7-S8-H16 -59°	0.61
4	C1-C2-S3-O4 -2°; C2-S3-C6-C7 -71°; S3-C6-C7-S8 -177°; C6-C7-S8-H16 -67°	0.64
5	C1-C2-S3-O4 -127°; C2-S3-C6-C7 -62°; S3-C6-C7-S8 89°; C6-C7-S8-H16 76°	5.61